**Computed isomers of C4H7ClO (gas phase, 298.15 K, ±0.7 kJ/mol)**

| isomer | ΔH relative to the lowest isomer listed (kJ/mol) |
| --- | --- |
| C/C(O)=C\CCl | 6.4 |
| C/C(O)=C/CCl | 0.0 |